Calculated positions (Å), relaxed molecules. Atoms in the order of the SMILES, hydrogens last

O=C(C[C@@H](O)B(O)O)C[N+](=O)[O-]

atom x y z
O1 -2.539 -0.434 0.669
C2 -1.388 -0.144 0.878
C3 -0.638 0.924 0.137
C4 0.493 0.327 -0.714
O5 -0.005 -0.590 -1.685
B6 1.278 1.458 -1.504
O7 1.765 2.516 -0.803
O8 1.448 1.362 -2.841
C9 -0.618 -0.926 1.952
N10 -0.616 -2.369 1.580
O11 -0.228 -2.639 0.447
O12 -0.974 -3.179 2.408
H13 -0.194 1.621 0.853
H14 -1.347 1.458 -0.492
H15 1.205 -0.184 -0.054
H16 -0.201 -1.423 -1.244
H17 2.229 3.141 -1.365
H18 1.027 0.554 -3.158
H19 0.425 -0.632 2.030
H20 -1.120 -0.844 2.910

Bonds of each atom but hydrogen, with their lengths:
O1: C2 1.205
C2: O1 1.205, C3 1.501, C9 1.536
C3: C2 1.501, C4 1.536, H13 1.093, H14 1.088
C4: C3 1.536, O5 1.425, B6 1.587, H15 1.097
O5: C4 1.425, H16 0.963
B6: C4 1.587, O7 1.359, O8 1.351
O7: B6 1.359, H17 0.960
O8: B6 1.351, H18 0.965
C9: C2 1.536, N10 1.490, H19 1.086, H20 1.085
N10: C9 1.490, O11 1.228, O12 1.212
O11: N10 1.228
O12: N10 1.212

Double bonds: O1=C2, N10=O11

C4 [C@@H]: H15, O5, B6 clockwise seen from C3

COc1ccc([SiH2]CO)cc1

atom x y z
C1 0.985 3.850 -0.880
O2 1.760 2.699 -0.599
C3 1.101 1.517 -0.518
C4 -0.274 1.369 -0.678
C5 -0.839 0.098 -0.579
C6 -0.069 -1.038 -0.318
Si7 -0.861 -2.704 -0.093
C8 -1.359 -2.866 1.720
O9 -2.111 -1.724 2.146
C10 1.315 -0.854 -0.160
C11 1.896 0.397 -0.259
H12 0.473 3.755 -1.839
H13 0.251 4.033 -0.093
H14 1.684 4.677 -0.923
H15 -0.907 2.218 -0.883
H16 -1.909 0.001 -0.716
H17 -2.065 -2.796 -0.943
H18 0.097 -3.774 -0.449
H19 -0.480 -3.016 2.357
H20 -2.008 -3.730 1.869
H21 -1.594 -0.941 1.939
H22 1.953 -1.707 0.037
H23 2.961 0.536 -0.141

Bonds of each atom but hydrogen, with their lengths:
C1: O2 1.416, H12 1.091, H13 1.092, H14 1.084
O2: C1 1.416, C3 1.356
C3: O2 1.356, C4 1.392, C11 1.398
C4: C3 1.392, C5 1.394, H15 1.079
C5: C4 1.394, C6 1.397, H16 1.083
C6: C5 1.397, Si7 1.858, C10 1.405
Si7: C6 1.858, C8 1.887, H17 1.477, H18 1.480
C8: Si7 1.887, O9 1.432, H19 1.096, H20 1.091
O9: C8 1.432, H21 0.961
C10: C6 1.405, C11 1.383, H22 1.083
C11: C3 1.398, C10 1.383, H23 1.080

Aromatic bonds: C3:C4, C3:C11, C4:C5, C5:C6, C6:C10, C10:C11